**Conformers, computed (isolated molecules, atoms numbered as in the SMILES, hydrogens last, ±0.4 kJ/mol)**

**CC[C@H]1CSC[C@H](C(=O)O)C1**

conformer	shape	relative energy (kJ/mol)
1	C1-C2-C3-C4 63°; C6-C7-C8-O9 -136°; C7-C8-O10-H23 179°; C2 on C3 equatorial; C8 on C7 axial	0.00
2	C1-C2-C3-C4 173°; C6-C7-C8-O9 -137°; C7-C8-O10-H23 179°; C2 on C3 equatorial; C8 on C7 axial	0.38
3	C1-C2-C3-C4 62°; C6-C7-C8-O9 -20°; C7-C8-O10-H23 178°; C2 on C3 axial; C8 on C7 equatorial	3.70
4	C1-C2-C3-C4 178°; C6-C7-C8-O9 -17°; C7-C8-O10-H23 178°; C2 on C3 axial; C8 on C7 equatorial	4.02
5	C1-C2-C3-C4 -63°; C6-C7-C8-O9 -136°; C7-C8-O10-H23 179°; C2 on C3 equatorial; C8 on C7 axial	4.14

**CC[C@H]1CSC[C@@H](C(=O)O)C1**

conformer	shape	relative energy (kJ/mol)
1	C1-C2-C3-C4 63°; C6-C7-C8-O9 18°; C7-C8-O10-H23 -178°; C2 on C3 equatorial; C8 on C7 equatorial	0.00
2	C1-C2-C3-C4 173°; C6-C7-C8-O9 19°; C7-C8-O10-H23 -178°; C2 on C3 equatorial; C8 on C7 equatorial	0.41
3	C1-C2-C3-C4 63°; C6-C7-C8-O9 109°; C7-C8-O10-H23 178°; C2 on C3 equatorial; C8 on C7 equatorial	0.49
4	C1-C2-C3-C4 173°; C6-C7-C8-O9 110°; C7-C8-O10-H23 179°; C2 on C3 equatorial; C8 on C7 equatorial	0.78
5	C1-C2-C3-C4 63°; C6-C7-C8-O9 -128°; C7-C8-O10-H23 179°; C2 on C3 equatorial; C8 on C7 equatorial	3.46